Geometry, calculated (isolated molecules, Å, at the energy minimum)

CS/C(=C/CO)C1CC1, C7H12OS:

Rotational constants (GHz): 1.899, 0.934, 0.696

21
CS/C(=C/CO)C1CC1
C 2.328 1.250 -1.444
S 0.811 0.495 -2.058
C -0.134 0.377 -0.566
C -1.432 0.717 -0.622
C -2.419 0.549 0.487
O -3.506 -0.287 0.096
C 0.540 -0.140 0.663
C 0.106 -1.452 1.269
C 1.438 -1.343 0.589
H 2.131 2.240 -1.039
H 2.797 0.622 -0.691
H 2.993 1.339 -2.299
H -1.826 1.120 -1.548
H -1.937 0.166 1.387
H -2.874 1.508 0.730
H -3.134 -1.102 -0.248
H 0.838 0.623 1.370
H 0.082 -1.529 2.345
H -0.671 -1.996 0.753
H 2.324 -1.350 1.205
H 1.543 -1.808 -0.380

Nc1ccc(NCNC(=O)[C@H]2C[C@@H]3CCCC[C@@H]3S2)cc1Cl, C16H22ClN3OS:

Rotational constants (GHz): 0.283, 0.246, 0.168

44
Nc1ccc(NCNC(=O)[C@H]2C[C@@H]3CCCC[C@@H]3S2)cc1Cl
N -2.130 3.152 0.283
C -0.809 2.845 -0.052
C -0.450 2.508 -1.358
C 0.841 2.118 -1.685
C 1.834 2.037 -0.705
N 3.147 1.637 -0.999
C 3.317 0.595 -1.990
N 2.473 -0.568 -1.781
C 2.533 -1.234 -0.609
O 3.411 -1.031 0.219
C 1.439 -2.262 -0.319
C 0.685 -1.865 0.955
C -0.389 -0.878 0.507
C -1.322 -0.373 1.607
C -2.347 -1.408 2.056
C -3.140 -1.918 0.858
C -2.197 -2.563 -0.152
C -1.142 -1.570 -0.634
S 0.154 -2.424 -1.610
C 1.491 2.376 0.603
C 0.199 2.777 0.911
Cl -0.180 3.184 2.554
H -2.216 3.688 1.132
H -2.646 3.574 -0.471
H -1.205 2.546 -2.132
H 1.066 1.872 -2.713
H 3.629 1.367 -0.154
H 3.103 0.977 -2.985
H 4.361 0.293 -1.955
H 1.638 -0.705 -2.330
H 1.939 -3.223 -0.204
H 0.239 -2.752 1.407
H 1.378 -1.425 1.671
H 0.128 -0.013 0.082
H -0.722 -0.026 2.452
H -1.858 0.502 1.229
H -1.852 -2.252 2.544
H -3.013 -0.963 2.796
H -3.668 -1.080 0.392
H -3.896 -2.639 1.171
H -1.700 -3.416 0.315
H -2.742 -2.955 -1.012
H -1.606 -0.824 -1.282
H 2.227 2.318 1.393

NC(=O)[C@H]1CC[C@H](c2ccc([N+](=O)[O-])cc2)C1, C12H14N2O3:

Rotational constants (GHz): 1.511, 0.174, 0.170

31
NC(=O)[C@H]1CC[C@H](c2ccc([N+](=O)[O-])cc2)C1
N 4.048 -2.133 -1.323
C 3.115 -1.856 -0.376
O 3.420 -1.509 0.750
C 1.671 -1.956 -0.824
C 0.816 -2.723 0.216
C -0.356 -1.798 0.550
C 0.256 -0.402 0.414
C -0.726 0.736 0.422
C -1.770 0.797 -0.506
C -2.677 1.845 -0.500
C -2.528 2.842 0.453
N -3.483 3.955 0.470
O -3.335 4.817 1.324
O -4.371 3.954 -0.370
C -1.507 2.820 1.388
C -0.610 1.760 1.362
C 1.060 -0.534 -0.885
H 3.795 -2.437 -2.242
H 5.018 -2.051 -1.078
H 1.620 -2.431 -1.804
H 1.418 -2.882 1.110
H 0.495 -3.693 -0.157
H -0.773 -1.982 1.539
H -1.161 -1.917 -0.179
H 0.964 -0.262 1.233
H -1.882 0.014 -1.245
H -3.487 1.901 -1.209
H -1.427 3.616 2.111
H 0.194 1.726 2.085
H 1.815 0.245 -0.989
H 0.386 -0.461 -1.740

NC(=O)[C@H]1CC[C@@H](c2ccc([N+](=O)[O-])cc2)C1, C12H14N2O3:

Rotational constants (GHz): 1.260, 0.208, 0.187

31
NC(=O)[C@H]1CC[C@@H](c2ccc([N+](=O)[O-])cc2)C1
N -1.532 1.291 3.980
C -1.062 0.765 2.820
O -0.036 0.107 2.782
C -1.868 1.111 1.581
C -1.281 2.394 0.952
C -0.149 1.868 0.078
C -0.767 0.632 -0.592
C 0.247 -0.342 -1.125
C 0.316 -0.628 -2.488
C 1.255 -1.521 -2.989
C 2.129 -2.123 -2.100
N 3.125 -3.067 -2.616
O 3.887 -3.585 -1.812
O 3.136 -3.281 -3.820
C 2.090 -1.864 -0.737
C 1.144 -0.973 -0.255
C -1.707 0.036 0.490
H -1.019 1.122 4.825
H -2.395 1.795 4.019
H -2.911 1.254 1.864
H -2.045 2.866 0.331
H -0.956 3.120 1.696
H 0.210 2.596 -0.648
H 0.690 1.565 0.704
H -1.378 0.976 -1.430
H -0.375 -0.147 -3.168
H 1.317 -1.752 -4.041
H 2.790 -2.357 -0.081
H 1.092 -0.766 0.807
H -2.671 -0.225 0.057
H -1.277 -0.867 0.917

CSc1nc(S)c(OCC[C@H](O)NC(C)=O)o1, C9H14N2O4S2:

Rotational constants (GHz): 0.517, 0.303, 0.280

31
CSc1nc(S)c(OCC[C@H](O)NC(C)=O)o1
C 1.883 -3.623 1.438
S 0.332 -3.516 0.531
C 0.713 -2.105 -0.406
N 1.768 -1.364 -0.364
C 1.504 -0.338 -1.285
S 2.606 0.969 -1.637
C 0.288 -0.558 -1.834
O -0.422 0.048 -2.772
C -1.638 0.664 -2.293
C -1.371 1.910 -1.451
C -1.929 1.822 -0.034
O -1.914 3.067 0.606
N -1.240 0.803 0.756
C -0.010 1.048 1.276
C 0.506 0.056 2.283
O 0.632 2.045 0.959
O -0.242 -1.704 -1.283
H 2.708 -3.764 0.748
H 1.786 -4.485 2.093
H 2.041 -2.722 2.023
H 2.320 1.677 -0.532
H -2.207 -0.086 -1.739
H -2.181 0.903 -3.201
H -0.297 2.091 -1.402
H -1.827 2.782 -1.918
H -2.975 1.518 -0.073
H -0.981 3.293 0.715
H -1.787 0.077 1.183
H -0.023 -0.895 2.246
H 1.562 -0.107 2.091
H 0.394 0.493 3.275